**Bond lengths and angles (calculated, isolated molecules, atoms numbered as in the SMILES, hydrogens last)**

C=NOC(=O)CCC#N:

bond: length (Å)
C1=N2: 1.271
N2-O3: 1.413
O3-C4: 1.367
C4=O5: 1.196
C4-C6: 1.505
C6-C7: 1.525
C7-C8: 1.462
C8#N9: 1.156

angle: value (degrees)
C1-N2-O3: 109.1
N2-O3-C4: 113.5
O3-C4-O5: 117.5
O3-C4-C6: 117.9
O5-C4-C6: 124.6
C4-C6-C7: 109.6
C6-C7-C8: 110.7
C7-C8-N9: 178.6

C=NOC(=O)CCCO:

bond: length (Å)
C1=N2: 1.271
N2-O3: 1.416
O3-C4: 1.366
C4=O5: 1.196
C4-C6: 1.508
C6-C7: 1.521
C7-C8: 1.521
C8-O9: 1.416

angle: value (degrees)
C1-N2-O3: 108.4
N2-O3-C4: 112.8
O3-C4-O5: 124.7
O3-C4-C6: 108.7
O5-C4-C6: 126.5
C4-C6-C7: 112.4
C6-C7-C8: 112.6
C7-C8-O9: 113.2